Tautomeric equilibria (calculated, isolated molecules, 298.15 K, ±1.7 kJ/mol)

tautomer A	tautomer B	ΔH (A to B) (kJ/mol)	ΔG (A to B) (kJ/mol)
C#CC(N)C(=O)NCN	C#CC(N)C(O)=NCN	56.4	58.4
C#CC(N)C(=O)NCN	C#CC(=N)C(O)NCN	86.2	86.1
C#CC(N)C(=O)NCN	C#CC(N)=C(O)NCN	56.6	59.6
C#CC(N)C(=O)NCS	C#CC(N)C(O)=NCS	59.5	60.9
C#CC(N)C(=O)NCS	C#CC(=N)C(O)NCS	83.1	83.8
C#CC(N)C(=O)NCS	C#CC(N)=C(O)NCS	56.6	56.6